Enthalpies of isomers of C19H24N2OS, computed (isolated molecules, 298.15 K, ±0.014 eV)

| isomer | ΔH relative to the lowest isomer listed (eV) |
| --- | --- |
| CNC1(CO[C@H]2C[C@@H]2NCc2ccc3ccccc3c2)CSC1 | 0.000 |
| CNC1(CO[C@H]2C[C@H]2NCc2ccc3ccccc3c2)CSC1 | 0.113 |